## Enthalpies of isomers of C6H7NO3S, computed (gas phase, 298.15 K, ±0.5 kcal/mol)

{"isomer": "CC(=O)[C@@H]1C(=O)NC(=O)[C@H]1S", "delta_h_relative_to_the_lowest_isomer_listed_kcal_per_mol": 0.0}
{"isomer": "O=C(O)[C@@H](O)Nc1cccs1", "delta_h_relative_to_the_lowest_isomer_listed_kcal_per_mol": 20.6}
{"isomer": "O=C1NC(=O)[C@@H](S)[C@@H]1[C@@H]1CO1", "delta_h_relative_to_the_lowest_isomer_listed_kcal_per_mol": 28.7}
{"isomer": "CS(=O)(=O)n1ccc(=O)cc1", "delta_h_relative_to_the_lowest_isomer_listed_kcal_per_mol": 37.5}
{"isomer": "O=C(O)[C@@H](NS)c1ccco1", "delta_h_relative_to_the_lowest_isomer_listed_kcal_per_mol": 37.7}
{"isomer": "O=C(O)[C@@H](NO)c1cccs1", "delta_h_relative_to_the_lowest_isomer_listed_kcal_per_mol": 51.4}